## Reaction thermochemistry, calculated (isolated molecules, 298.15 K, ±3 kJ/mol)

| reaction | type | heat of reaction (kJ/mol) |
| --- | --- | --- |
| c1csc(C2CO2)c1 + ClCl ⇌ Clc1ccsc1C1CO1 + Cl | chlorination of the aromatic ring | -120 |
| c1csc(C2CO2)c1 + ClCl ⇌ ClC1OC1c1cccs1 + Cl | chlorination of a saturated carbon | -129 |
| c1csc(C2CO2)c1 + ClCl ⇌ ClC1(c2cccs2)CO1 + Cl | chlorination of a saturated carbon | -126 |
| c1csc(C2CO2)c1 + ClCl ⇌ Clc1csc(C2CO2)c1 + Cl | chlorination of the aromatic ring | -115 |
| CC#CCN=C=O + ClCl ⇌ CC#CC(Cl)N=C=O + Cl | chlorination of a saturated carbon | -115 |
| CC#CCN=C=O + [H][H] ⇌ CC=CCN=C=O | hydrogenation of the C#C bond to C=C | -177 |
| CC#CCN=C=O + ClCl ⇌ O=C=NCC#CCCl + Cl | chlorination of a saturated carbon | -99 |
| CC#CCN=C=O + C ⇌ C#CC + CCN=C=O | exchange of groups with methane | 6 |
| Nc1nc([N+](=O)[O-])cs1 + ClCl ⇌ Nc1nc([N+](=O)[O-])c(Cl)s1 + Cl | chlorination of the aromatic ring | -85 |
| Nc1nc([N+](=O)[O-])cs1 + O[N+](=O)[O-] ⇌ Nc1nc([N+](=O)[O-])c([N+](=O)[O-])s1 + O | nitration of the aromatic ring with nitric acid | -71 |
| Nc1nc([N+](=O)[O-])cs1 + 3 [H][H] ⇌ Nc1csc(N)n1 + 2 O | reduction of the nitro group with hydrogen | -476 |
| C=CCSC=CC(=C)C + [H][H] ⇌ C=CCSCCC(=C)C | hydrogenation of the C=C bond | -101 |
| C=CCSC=CC(=C)C + Cl ⇌ C=CCSC=CC(C)CCl | addition of hydrogen chloride to the C=C bond | -36 |
| C=CCSC=CC(=C)C + Cl ⇌ C=CCSC(Cl)CC(=C)C | addition of hydrogen chloride to the C=C bond | -35 |
| C=CCSC=CC(=C)C + Br ⇌ C=C(C)C=CSCCCBr | addition of hydrogen bromide to the C=C bond | -75 |